Calculated geometry (gas phase, Å, at the energy minimum)

NCc1c[nH]c(O)n1, C4H7N3O

15
NCc1c[nH]c(O)n1 C4H7N3O
H -2.0340 -1.0887 -1.2773
C 0.4795 0.5998 1.2122
N -2.4612 -0.6510 -0.4702
C -0.2545 0.3516 0.0930
C 1.7339 -0.2659 -0.3586
C -1.7113 0.5639 -0.1516
H -2.3579 -1.3133 0.2887
H -2.1573 1.0299 0.7268
H 2.5888 0.2384 1.4908
H 2.6108 -1.0012 -1.8193
O 2.8555 -0.7277 -0.9301
N 1.7746 0.1950 0.9079
H 0.2196 1.0125 2.1690
N 0.5531 -0.2006 -0.8982
H -1.8397 1.2571 -0.9831

Rotational constants (GHz): 4.874, 1.376, 1.135

N[C@H]1CCC[C@H](NC(=O)Nc2cnc3c(c2)CCCCC3)N1, C16H25N5O

47
N[C@H]1CCC[C@H](NC(=O)Nc2cnc3c(c2)CCCCC3)N1 C16H25N5O
N -2.5332 -0.9403 1.0112
C -4.4985 0.0627 1.9392
H -5.9182 3.2243 2.0278
C -1.3243 -0.9275 0.4678
H -0.8925 -1.8930 0.2223
C 1.5876 1.0872 -0.5492
H 4.1236 -4.0509 0.2538
C -1.2108 1.4467 0.5434
C -2.4823 1.4513 1.1168
H 4.6142 -3.7946 -2.1201
C -5.3760 2.3920 2.4823
H 2.1586 -2.4026 -2.0375
H 2.0852 -0.3707 -2.8324
H -3.9206 3.8109 3.1742
C 3.7496 -2.3427 -0.7918
H 2.8060 -3.2384 0.7747
H -5.3336 1.4529 0.5367
H -0.6837 2.3724 0.3747
H 3.8906 -2.2760 -3.7805
C -3.0731 2.7984 1.4751
H -3.4736 2.1500 3.4796
N 2.5576 -1.7419 -1.3798
C 4.7759 -2.7469 -1.8609
H -6.5059 0.7738 1.6379
C 2.8505 -0.4762 -2.0569
O 1.4566 2.2526 -0.2199
H 4.9654 -0.0600 -1.9896
H -2.2390 3.4903 1.5940
N 0.6492 0.1066 -0.3912
H -3.6614 3.1783 0.6338
H -4.8611 -0.9035 1.5930
H 3.3821 1.4031 -1.3118
H 1.0017 -0.8349 -0.5356
C 4.2414 -0.4522 -2.7087
C -0.6096 0.2407 0.2044
C -3.9306 2.8104 2.7395
H -4.4149 -0.0166 3.0280
C -5.4901 1.1665 1.5793
C 4.6467 -1.8645 -3.1080
H -5.8630 2.1851 3.4380
N 2.7746 0.6254 -1.1098
H 4.2335 0.2210 -3.5655
N 3.3225 -3.5138 -0.0507
H 5.5818 -1.8528 -3.6653
H 4.1808 -1.5633 -0.1548
C -3.1212 0.2214 1.3373
H 5.7816 -2.6609 -1.4447

Rotational constants (GHz): 0.783, 0.107, 0.098

Cl/N=C/C=C/c1ccc(Cl)cc1, C9H7Cl2N

19
Cl/N=C/C=C/c1ccc(Cl)cc1 C9H7Cl2N
C 1.3009 -0.5977 0.0138
H 3.0654 -1.7570 0.4133
C 2.0394 -1.5580 0.6845
C -1.3803 2.4211 -1.9048
C 1.4484 -2.2729 1.7220
C -0.4636 1.4643 -1.3244
Cl -2.1870 4.2360 -3.4533
Cl 2.3708 -3.4678 2.5624
H -1.8614 0.7687 0.0586
C -0.0292 -0.3363 0.3652
H -0.3111 -2.6018 2.8982
H 1.7691 -0.0479 -0.7900
C -0.5953 -1.0719 1.4098
N -0.9713 3.1540 -2.8759
H -2.3897 2.4920 -1.5043
H -1.6220 -0.8834 1.6941
C 0.1325 -2.0377 2.0917
C -0.8456 0.6682 -0.3106
H 0.5297 1.4282 -1.7505

Rotational constants (GHz): 4.456, 0.178, 0.171

Cl/N=C\C=C\c1ccc(Cl)cc1, C9H7Cl2N

19
Cl/N=C\C=C\c1ccc(Cl)cc1 C9H7Cl2N
N 2.4233 3.8565 0.3871
C 0.3154 -1.8428 -0.2299
C -1.3014 -0.0844 0.0306
H -1.5503 0.9582 0.1669
H 1.3449 -2.1686 -0.2969
C 1.1523 0.4539 0.0339
C -2.0193 -2.3565 -0.2304
H -3.3593 -0.7010 0.0108
H 2.1410 0.0102 -0.0318
C 0.0380 -0.4847 -0.0539
H 3.2231 2.0659 0.1781
C -2.3270 -1.0104 -0.0562
H 0.1195 2.2986 0.2540
Cl 0.9432 4.7546 0.5108
H -0.4820 -3.8306 -0.4559
C -0.7024 -2.7826 -0.3200
C 1.0682 1.7885 0.1835
Cl -3.2987 -3.5125 -0.3324
C 2.2716 2.5879 0.2514

Rotational constants (GHz): 2.482, 0.216, 0.199